Calculated proton affinities of CN(C)CC=Cc1cccc(N(C)C)c1 (gas phase, 298.15 K, from a machine-learned potential, ±0.03 eV)

| ion formed | atom | proton affinity (eV) |
| --- | --- | --- |
| CN(C)c1cccc(C=CC[NH+](C)C)c1 | N | 10.326 |
| CN(C)CC=Cc1cccc([NH+](C)C)c1 | N | 9.859 |